# Bond lengths and angles, calculated (isolated molecules, atoms numbered as in the SMILES, hydrogens last)

## Nc1ccc2nc(F)[nH]c2c1

| bond | length (Å) |
| --- | --- |
| N1-C2 | 1.402 |
| C2:C3 | 1.408 |
| C3:C4 | 1.385 |
| C4:C5 | 1.390 |
| C5:N6 | 1.400 |
| N6:C7 | 1.282 |
| C7-F8 | 1.315 |
| C7:N9 | 1.363 |
| N9:C10 | 1.386 |
| C10:C11 | 1.388 |
| C11:C2 | 1.392 |
| C10:C5 | 1.402 |

| angle | value (degrees) |
| --- | --- |
| N1-C2-C3 | 119.3 |
| N1-C2-C11 | 120.2 |
| C3-C2-C11 | 120.4 |
| C2-C3-C4 | 122.0 |
| C3-C4-C5 | 118.2 |
| C4-C5-N6 | 129.9 |
| C4-C5-C10 | 119.3 |
| N6-C5-C10 | 110.8 |
| C5-N6-C7 | 102.9 |
| N6-C7-F8 | 125.5 |
| N6-C7-N9 | 116.4 |
| F8-C7-N9 | 118.1 |
| C7-N9-C10 | 105.3 |
| N9-C10-C11 | 132.0 |

## CNc1nnc2c(n1)[C@H](NC(=O)N[C@]1(O)OCC[C@@H](N(C)C)S1)C2

| bond | length (Å) |
| --- | --- |
| C1-N2 | 1.448 |
| N2-C3 | 1.345 |
| C3:N4 | 1.362 |
| N4:N5 | 1.334 |
| N5:C6 | 1.319 |
| C6:C7 | 1.384 |
| C7:N8 | 1.308 |
| C7-C9 | 1.526 |
| C9-N10 | 1.438 |
| N10-C11 | 1.375 |
| C11=O12 | 1.225 |
| C11-N13 | 1.369 |
| N13-C14 | 1.449 |
| C14-O15 | 1.373 |
| C14-O16 | 1.405 |
| O16-C17 | 1.428 |
| C17-C18 | 1.528 |
| C18-C19 | 1.524 |
| C19-N20 | 1.433 |
| N20-C21 | 1.454 |
| N20-C22 | 1.456 |
| C19-S23 | 1.874 |
| C9-C24 | 1.593 |
| N8:C3 | 1.361 |
| S23-C14 | 1.834 |
| C24-C6 | 1.517 |

| angle | value (degrees) |
| --- | --- |
| C1-N2-C3 | 122.1 |
| N2-C3-N4 | 115.0 |
| N2-C3-N8 | 117.2 |
| N4-C3-N8 | 127.8 |
| C3-N4-N5 | 120.3 |
| N4-N5-C6 | 114.1 |
| N5-C6-C7 | 123.1 |
| N5-C6-C24 | 142.3 |
| C7-C6-C24 | 94.5 |
| C6-C7-N8 | 125.8 |
| C6-C7-C9 | 93.3 |
| N8-C7-C9 | 140.9 |
| C7-N8-C3 | 108.7 |
| C7-C9-N10 | 119.6 |

## CNc1nnc2c(n1)[C@H](NC(=O)N[C@@]1(O)OCC[C@H](N(C)C)S1)C2

| bond | length (Å) |
| --- | --- |
| C1-N2 | 1.445 |
| N2-C3 | 1.351 |
| C3:N4 | 1.358 |
| N4:N5 | 1.335 |
| N5:C6 | 1.318 |
| C6:C7 | 1.384 |
| C7:N8 | 1.311 |
| C7-C9 | 1.517 |
| C9-N10 | 1.431 |
| N10-C11 | 1.360 |
| C11=O12 | 1.216 |
| C11-N13 | 1.400 |
| N13-C14 | 1.436 |
| C14-O15 | 1.408 |
| C14-O16 | 1.389 |
| O16-C17 | 1.433 |
| C17-C18 | 1.516 |
| C18-C19 | 1.523 |
| C19-N20 | 1.431 |
| N20-C21 | 1.454 |
| N20-C22 | 1.454 |
| C19-S23 | 1.877 |
| C9-C24 | 1.593 |
| N8:C3 | 1.362 |
| S23-C14 | 1.827 |
| C24-C6 | 1.515 |

| angle | value (degrees) |
| --- | --- |
| C1-N2-C3 | 122.4 |
| N2-C3-N4 | 114.8 |
| N2-C3-N8 | 117.2 |
| N4-C3-N8 | 128.0 |
| C3-N4-N5 | 120.2 |
| N4-N5-C6 | 114.2 |
| N5-C6-C7 | 123.3 |
| N5-C6-C24 | 142.3 |
| C7-C6-C24 | 94.3 |
| C6-C7-N8 | 125.5 |
| C6-C7-C9 | 93.6 |
| N8-C7-C9 | 140.9 |
| C7-N8-C3 | 108.8 |
| C7-C9-N10 | 114.9 |

## COc1ccc([C@H](Br)Cc2ccccc2)cc1

| bond | length (Å) |
| --- | --- |
| C1-O2 | 1.414 |
| O2-C3 | 1.358 |
| C3:C4 | 1.389 |
| C4:C5 | 1.396 |
| C5:C6 | 1.386 |
| C6-C7 | 1.496 |
| C7-Br8 | 1.970 |
| C7-C9 | 1.530 |
| C9-C10 | 1.506 |
| C10:C11 | 1.394 |
| C11:C12 | 1.390 |
| C12:C13 | 1.391 |
| C13:C14 | 1.391 |
| C14:C15 | 1.391 |
| C6:C16 | 1.399 |
| C16:C17 | 1.381 |
| C17:C3 | 1.399 |
| C15:C10 | 1.395 |

| angle | value (degrees) |
| --- | --- |
| C1-O2-C3 | 116.8 |
| O2-C3-C4 | 124.5 |
| O2-C3-C17 | 115.7 |
| C4-C3-C17 | 119.8 |
| C3-C4-C5 | 119.3 |
| C4-C5-C6 | 121.5 |
| C5-C6-C7 | 119.9 |
| C5-C6-C16 | 118.5 |
| C7-C6-C16 | 121.6 |
| C6-C7-Br8 | 110.7 |
| C6-C7-C9 | 113.6 |
| Br8-C7-C9 | 108.4 |
| C7-C9-C10 | 110.1 |
| C9-C10-C11 | 121.1 |

## C=C(Cc1cnc2nnnc(SC)c2n1)C(=O)Nc1ccncc1

| bond | length (Å) |
| --- | --- |
| C1=C2 | 1.335 |
| C2-C3 | 1.510 |
| C3-C4 | 1.505 |
| C4:C5 | 1.429 |
| C5:N6 | 1.308 |
| N6:C7 | 1.358 |
| C7:N8 | 1.369 |
| N8:N9 | 1.284 |
| N9:N10 | 1.368 |
| N10:C11 | 1.315 |
| C11-S12 | 1.737 |
| S12-C13 | 1.799 |
| C11:C14 | 1.422 |
| C14:N15 | 1.356 |
| C2-C16 | 1.507 |
| C16=O17 | 1.215 |
| C16-N18 | 1.370 |
| N18-C19 | 1.401 |
| C19:C20 | 1.396 |
| C20:C21 | 1.384 |
| C21:N22 | 1.337 |
| N22:C23 | 1.334 |
| C23:C24 | 1.391 |
| N15:C4 | 1.314 |
| C24:C19 | 1.393 |
| C14:C7 | 1.388 |

| angle | value (degrees) |
| --- | --- |
| C1-C2-C3 | 121.7 |
| C1-C2-C16 | 117.0 |
| C3-C2-C16 | 121.3 |
| C2-C3-C4 | 112.9 |
| C3-C4-C5 | 120.3 |
| C3-C4-N15 | 118.5 |
| C5-C4-N15 | 121.2 |
| C4-C5-N6 | 123.5 |
| C5-N6-C7 | 115.2 |
| N6-C7-N8 | 116.7 |
| N6-C7-C14 | 121.6 |
| N8-C7-C14 | 121.7 |
| C7-N8-N9 | 119.4 |
| N8-N9-N10 | 122.6 |